**Vibrations, computed (gas phase, harmonic)**

CN1CC[C@H](C2CC2)CC1=O, C9H15NO:

Vibrational wavenumbers, cm⁻¹: 66, 66, 80, 122, 151, 182, 222, 286, 351, 364, 395, 440, 489, 536, 611, 669, 728, 781, 832, 836, 898, 914, 936, 962, 994, 999, 1048, 1066, 1076, 1097, 1137, 1145, 1159, 1163, 1180, 1202, 1204, 1225, 1268, 1282, 1290, 1304, 1328, 1368, 1374, 1392, 1438, 1442, 1467, 1474, 1480, 1493, 1503, 1517, 1520, 1548, 1721, 2984, 2995, 3023, 3031, 3036, 3062, 3089, 3096, 3116, 3139, 3140, 3146, 3172, 3226, 3239
Zero-point energy: 606 kJ/mol
Entropy at 298.15 K (vibrations below 60 cm^-1 counted as 60): 434.6 J/(mol K)
Rotational constants (GHz): 2.432, 0.647, 0.539

NCCC(=O)CCCO, C6H13NO2:

Vibrational wavenumbers, cm⁻¹: 52, 78, 109, 171, 192, 216, 255, 307, 330, 376, 448, 486, 570, 610, 693, 741, 788, 874, 884, 918, 949, 977, 1007, 1049, 1092, 1102, 1112, 1124, 1202, 1216, 1238, 1270, 1306, 1308, 1363, 1385, 1399, 1418, 1428, 1461, 1474, 1477, 1488, 1518, 1534, 1658, 1766, 3022, 3031, 3040, 3047, 3051, 3080, 3090, 3096, 3106, 3109, 3492, 3579, 3622
Zero-point energy: 513 kJ/mol
Entropy at 298.15 K (vibrations below 60 cm^-1 counted as 60): 410.4 J/(mol K)
Rotational constants (GHz): 2.032, 1.319, 0.994

N#C[C@](N)(Br)CCN, C4H8BrN3:

Vibrational wavenumbers, cm⁻¹: 75, 99, 130, 156, 204, 239, 279, 285, 356, 382, 416, 454, 600, 616, 773, 802, 828, 878, 984, 1049, 1074, 1122, 1179, 1225, 1299, 1339, 1359, 1370, 1447, 1477, 1526, 1665, 1667, 2292, 3002, 3042, 3097, 3114, 3509, 3527, 3596, 3623
Zero-point energy: 336 kJ/mol
Entropy at 298.15 K (vibrations below 60 cm^-1 counted as 60): 407.5 J/(mol K)
Rotational constants (GHz): 1.563, 1.009, 0.814

CCSc1nsc(/C=N/c2cccc(/N=N/c3ccc[nH]3)c2Cl)n1, C15H13ClN6S2:

Vibrational wavenumbers, cm⁻¹: 15, 19, 20, 29, 44, 58, 74, 90, 106, 118, 136, 165, 169, 204, 214, 222, 235, 257, 272, 300, 326, 347, 355, 385, 396, 450, 460, 501, 519, 559, 572, 579, 598, 616, 636, 647, 682, 685, 709, 715, 726, 741, 747, 763, 790, 820, 834, 840, 881, 891, 894, 929, 948, 978, 994, 996, 997, 1012, 1046, 1070, 1070, 1087, 1104, 1125, 1135, 1182, 1248, 1252, 1260, 1269, 1287, 1290, 1303, 1310, 1328, 1340, 1403, 1410, 1415, 1450, 1462, 1464, 1477, 1493, 1498, 1503, 1510, 1533, 1586, 1614, 1627, 1689, 3045, 3069, 3104, 3117, 3126, 3146, 3194, 3209, 3224, 3256, 3266, 3277, 3657
Zero-point energy: 699 kJ/mol
Entropy at 298.15 K (vibrations below 60 cm^-1 counted as 60): 662.1 J/(mol K)
Rotational constants (GHz): 0.484, 0.062, 0.056

C=CC(=C)[C@H]1CC[C@](B(O)O)(C(=O)c2onc(C#N)c2C=O)O1, C14H13BN2O6:

Vibrational wavenumbers, cm⁻¹: 18, 30, 36, 48, 56, 70, 91, 105, 113, 126, 129, 150, 158, 168, 191, 203, 240, 253, 261, 270, 288, 338, 379, 385, 434, 456, 476, 497, 514, 531, 533, 557, 590, 604, 626, 651, 671, 684, 688, 708, 724, 777, 778, 783, 827, 878, 900, 925, 926, 928, 968, 979, 1003, 1013, 1014, 1016, 1020, 1030, 1056, 1059, 1082, 1110, 1133, 1178, 1215, 1225, 1235, 1292, 1299, 1314, 1326, 1335, 1356, 1384, 1406, 1411, 1443, 1452, 1470, 1474, 1481, 1494, 1515, 1627, 1646, 1692, 1746, 1749, 2305, 2998, 3037, 3068, 3072, 3125, 3142, 3156, 3161, 3164, 3247, 3259, 3786, 3848
Zero-point energy: 690 kJ/mol
Entropy at 298.15 K (vibrations below 60 cm^-1 counted as 60): 651.8 J/(mol K)
Rotational constants (GHz): 0.545, 0.137, 0.130

C=CC(=C)[C@H]1CC[C@@](B(O)O)(C(=O)c2onc(C#N)c2C=O)O1, C14H13BN2O6:

Vibrational wavenumbers, cm⁻¹: 13, 27, 30, 44, 56, 85, 95, 102, 110, 123, 133, 138, 149, 163, 202, 236, 246, 248, 265, 287, 304, 334, 360, 395, 434, 452, 459, 482, 506, 513, 549, 562, 577, 612, 619, 644, 678, 682, 690, 703, 730, 749, 782, 815, 839, 856, 897, 919, 926, 928, 953, 977, 989, 1000, 1007, 1018, 1020, 1030, 1053, 1072, 1096, 1101, 1105, 1168, 1214, 1228, 1241, 1293, 1301, 1316, 1327, 1340, 1364, 1377, 1402, 1405, 1433, 1468, 1469, 1478, 1481, 1490, 1505, 1632, 1644, 1690, 1752, 1771, 2301, 2979, 2998, 3055, 3064, 3142, 3146, 3155, 3158, 3164, 3248, 3260, 3785, 3855
Zero-point energy: 689 kJ/mol
Entropy at 298.15 K (vibrations below 60 cm^-1 counted as 60): 648.3 J/(mol K)
Rotational constants (GHz): 0.320, 0.245, 0.181